Geometry, computed (isolated molecules, Å, at the energy minimum)

FC(F)(F)[C@H]1CC[C@H](CCl)C1, C7H10ClF3

21
FC(F)(F)[C@H]1CC[C@H](CCl)C1
F -2.392 -1.251 0.057
C -1.819 -1.070 1.257
F -1.794 -2.266 1.862
F -2.642 -0.288 1.967
C -0.442 -0.478 1.146
C 0.529 -1.425 0.410
C 1.375 -0.495 -0.456
C 0.354 0.540 -0.929
C 0.991 1.752 -1.563
Cl -0.243 2.918 -2.128
C -0.437 0.845 0.346
H -0.115 -0.309 2.171
H 1.112 -2.033 1.097
H -0.034 -2.101 -0.233
H 2.140 -0.001 0.150
H 1.875 -1.013 -1.273
H -0.310 0.068 -1.659
H 1.617 2.284 -0.850
H 1.585 1.487 -2.433
H 0.086 1.614 0.918
H -1.437 1.220 0.142

Rotational constants (GHz): 1.736, 0.493, 0.425

FC(F)(F)[C@H]1CC[C@@H](CCl)C1, C7H10ClF3

21
FC(F)(F)[C@H]1CC[C@@H](CCl)C1
F -1.176 -2.324 -0.247
C -0.253 -2.079 -1.192
F -0.821 -2.366 -2.372
F 0.739 -2.959 -1.008
C 0.244 -0.660 -1.144
C -0.918 0.356 -1.255
C -1.039 0.966 0.140
C 0.412 1.012 0.621
C 0.528 1.285 2.101
Cl 2.238 1.340 2.627
C 0.953 -0.354 0.192
H 0.928 -0.564 -1.985
H -1.840 -0.104 -1.604
H -0.647 1.129 -1.973
H -1.521 1.942 0.136
H -1.616 0.305 0.791
H 0.941 1.799 0.077
H 0.048 0.501 2.683
H 0.094 2.246 2.367
H 0.672 -1.095 0.943
H 2.035 -0.376 0.104

Rotational constants (GHz): 1.903, 0.465, 0.416